## Conformers (computed, gas phase, atoms numbered as in the SMILES, hydrogens last, from a machine-learned potential, ±0.1 kcal/mol)

### CC(=O)NNC(=S)Nc1cccs1

| conformer | shape | relative energy (kcal/mol) |
| --- | --- | --- |
| 1 | C1-C2-N4-N5 176°; C2-N4-N5-C6 -158°; N4-N5-C6-S7 -5°; N5-C6-N8-C9 6°; C6-N8-C9-C10 -81° | 0.00 |
| 2 | C1-C2-N4-N5 179°; C2-N4-N5-C6 -175°; N4-N5-C6-S7 -1°; N5-C6-N8-C9 8°; C6-N8-C9-C10 -81° | 0.04 |
| 3 | C1-C2-N4-N5 175°; C2-N4-N5-C6 -161°; N4-N5-C6-S7 -4°; N5-C6-N8-C9 -10°; C6-N8-C9-C10 82° | 0.10 |
| 4 | C1-C2-N4-N5 16°; C2-N4-N5-C6 -119°; N4-N5-C6-S7 -167°; N5-C6-N8-C9 177°; C6-N8-C9-C10 -180° | 1.91 |

### CC(=O)ONC(=S)NBr

| conformer | shape | relative energy (kcal/mol) |
| --- | --- | --- |
| 1 | C1-C2-O4-N5 172°; C2-O4-N5-C6 -81°; O4-N5-C6-S7 -13°; N5-C6-N8-Br9 -32° | 0.00 |
| 2 | C1-C2-O4-N5 -179°; C2-O4-N5-C6 117°; O4-N5-C6-S7 -160°; N5-C6-N8-Br9 164°; hydrogen bond N5-H···O3 2.04 Å | 0.79 |
| 3 | C1-C2-O4-N5 -170°; C2-O4-N5-C6 -94°; O4-N5-C6-S7 -134°; N5-C6-N8-Br9 169°; hydrogen bond N8-H···O3 1.95 Å | 1.21 |
| 4 | C1-C2-O4-N5 179°; C2-O4-N5-C6 130°; O4-N5-C6-S7 -149°; N5-C6-N8-Br9 41°; hydrogen bond N5-H···O3 2.01 Å | 1.29 |
| 5 | C1-C2-O4-N5 3°; C2-O4-N5-C6 118°; O4-N5-C6-S7 160°; N5-C6-N8-Br9 176° | 3.33 |

### CC(=O)ONC(=S)NC(F)F

| conformer | shape | relative energy (kcal/mol) |
| --- | --- | --- |
| 1 | C1-C2-O4-N5 -179°; C2-O4-N5-C6 -124°; O4-N5-C6-S7 161°; N5-C6-N8-C9 -176°; C6-N8-C9-F10 -123° | 0.00 |
| 2 | C1-C2-O4-N5 172°; C2-O4-N5-C6 -87°; O4-N5-C6-S7 -3°; N5-C6-N8-C9 178°; C6-N8-C9-F10 153° | 2.68 |
| 3 | C1-C2-O4-N5 -178°; C2-O4-N5-C6 109°; O4-N5-C6-S7 -145°; N5-C6-N8-C9 20°; C6-N8-C9-F10 -116° | 3.02 |
| 4 | C1-C2-O4-N5 -3°; C2-O4-N5-C6 -117°; O4-N5-C6-S7 -163°; N5-C6-N8-C9 179°; C6-N8-C9-F10 97° | 3.16 |

### CC(=O)ONC(=S)NC1CCC1

| conformer | shape | relative energy (kcal/mol) |
| --- | --- | --- |
| 1 | C1-C2-O4-N5 -179°; C2-O4-N5-C6 117°; O4-N5-C6-S7 -160°; N5-C6-N8-C9 174°; C6-N8-C9-C10 -82°; hydrogen bond N5-H···O3 2.05 Å | 0.00 |
| 2 | C1-C2-O4-N5 180°; C2-O4-N5-C6 120°; O4-N5-C6-S7 -161°; N5-C6-N8-C9 176°; C6-N8-C9-C10 83°; hydrogen bond N5-H···O3 2.04 Å | 0.14 |
| 3 | C1-C2-O4-N5 180°; C2-O4-N5-C6 -118°; O4-N5-C6-S7 161°; N5-C6-N8-C9 -173°; C6-N8-C9-C10 -177°; hydrogen bond N5-H···O3 2.05 Å | 1.53 |
| 4 | C1-C2-O4-N5 2°; C2-O4-N5-C6 117°; O4-N5-C6-S7 162°; N5-C6-N8-C9 -178°; C6-N8-C9-C10 -81° | 2.10 |
| 5 | C1-C2-O4-N5 179°; C2-O4-N5-C6 120°; O4-N5-C6-S7 -141°; N5-C6-N8-C9 15°; C6-N8-C9-C10 -113°; hydrogen bond N5-H···O3 2.02 Å | 3.32 |

### CC(=O)ONC(=S)NCCO

| conformer | shape | relative energy (kcal/mol) |
| --- | --- | --- |
| 1 | C1-C2-O4-N5 -179°; C2-O4-N5-C6 117°; O4-N5-C6-S7 -161°; N5-C6-N8-C9 169°; C6-N8-C9-C10 -88° | 0.00 |
| 2 | C1-C2-O4-N5 -180°; C2-O4-N5-C6 -125°; O4-N5-C6-S7 162°; N5-C6-N8-C9 -178°; C6-N8-C9-C10 -93°; hydrogen bond N5-H···O3 2.03 Å | 0.29 |
| 3 | C1-C2-O4-N5 179°; C2-O4-N5-C6 120°; O4-N5-C6-S7 -161°; N5-C6-N8-C9 174°; C6-N8-C9-C10 -92° | 0.47 |
| 4 | C1-C2-O4-N5 180°; C2-O4-N5-C6 118°; O4-N5-C6-S7 -162°; N5-C6-N8-C9 168°; C6-N8-C9-C10 -93°; hydrogen bond N5-H···O3 2.05 Å | 1.22 |
| 5 | C1-C2-O4-N5 177°; C2-O4-N5-C6 122°; O4-N5-C6-S7 -160°; N5-C6-N8-C9 174°; C6-N8-C9-C10 -83°; hydrogen bond N5-H···O3 2.04 Å | 1.40 |

### CC(=O)ONC(=S)NCF

| conformer | shape | relative energy (kcal/mol) |
| --- | --- | --- |
| 1 | C1-C2-O4-N5 180°; C2-O4-N5-C6 -124°; O4-N5-C6-S7 159°; N5-C6-N8-C9 178°; C6-N8-C9-F10 -91°; hydrogen bond N5-H···O3 2.04 Å | 0.00 |
| 2 | C1-C2-O4-N5 175°; C2-O4-N5-C6 127°; O4-N5-C6-S7 -161°; N5-C6-N8-C9 170°; C6-N8-C9-F10 -90°; hydrogen bond N5-H···O3 2.04 Å | 0.19 |
| 3 | C1-C2-O4-N5 -177°; C2-O4-N5-C6 79°; O4-N5-C6-S7 -150°; N5-C6-N8-C9 11°; C6-N8-C9-F10 -99° | 2.43 |